Isomers (computed, isolated molecules, 298.15 K):

C6H8F3NO2S (±1 kJ/mol):

isomer: ΔH relative to the lowest isomer listed (kJ/mol)
FC(F)(F)O[C@]12CCO[C@@H]1SCN2: 70.0
FC(F)(F)O[C@]12CCO[C@H]1SCN2: 0.0

C7H10O2 (±0.8 kJ/mol):

O[C@H]1C[C@H]1/C=C\[C@@H]1CO1: 6.8
O[C@H]1C[C@H]1/C=C\[C@H]1CO1: 6.2
O[C@H]1C[C@H]1/C=C/[C@H]1CO1: 3.8
O[C@H]1C[C@H]1/C=C/[C@@H]1CO1: 0.0

C9H12BCl (±2 kJ/mol):

ClCBCCc1ccccc1: 66.9
ClCCBCc1ccccc1: 60.8
CB(C)Cc1ccc(Cl)cc1: 0.0

C7H5ClN2O3 (±2 kJ/mol):

NC(=O)c1cc(Cl)cc([N+](=O)[O-])c1: 230.8
CC(=O)c1cc(Cl)nc(C(=O)O)n1: 0.0

C7H12N2O2 (±0.9 kJ/mol):

CC(=O)CC/N=C/NC(C)=O: 1.3
CC(=O)CC/N=C\NC(C)=O: 0.0

C8H11NO (±1.9 kJ/mol):

C=C(C)c1ccc(CN)o1: 117.5
C[C@](N)(O)c1ccccc1: 0.0